Calculated positions (Å) and forces (eV/Å, ±0.009), distorted molecules. Atoms in the order of the SMILES, hydrogens last

c1ccc(CC2CCCC2)cc1:

Energy above the relaxed shape: 1.87 eV

Positions:
C1 -3.21 2.24 -0.68
C2 -3.11 1.68 0.60
C3 -1.85 1.34 0.97
C4 -0.76 1.48 0.30
C5 0.63 0.85 0.74
C6 0.80 -0.64 0.56
C7 0.76 -1.08 -0.91
C8 1.23 -2.61 -0.78
C9 2.28 -2.44 0.38
C10 2.09 -1.14 1.17
C11 -0.83 1.95 -1.04
C12 -2.09 2.48 -1.50
H13 -4.11 2.57 -1.12
H14 -3.98 1.61 1.14
H15 -1.79 0.86 2.01
H16 0.72 1.17 1.73
H17 1.41 1.46 0.19
H18 -0.12 -1.06 1.05
H19 -0.17 -1.04 -1.42
H20 1.51 -0.46 -1.50
H21 0.39 -3.13 -0.46
H22 1.66 -2.92 -1.67
H23 2.16 -3.39 1.05
H24 3.36 -2.58 0.03
H25 2.07 -1.27 2.21
H26 2.84 -0.44 0.96
H27 0.04 2.16 -1.60
H28 -2.10 2.80 -2.49

Forces:
C1 0.99 0.55 -0.62
C2 0.29 1.57 -3.55
C3 -3.61 -2.46 7.08
C4 6.54 -1.03 -4.82
C5 -0.87 2.53 -2.07
C6 -2.33 0.97 0.33
C7 2.32 -0.95 0.05
C8 1.42 4.41 1.61
C9 1.39 -3.62 0.57
C10 -1.55 -1.23 -1.86
C11 -2.44 1.84 0.93
C12 2.01 -2.81 2.71
H13 -1.46 0.22 -0.02
H14 -1.38 -0.48 1.43
H15 0.19 0.74 -1.47
H16 0.41 0.03 1.90
H17 -0.69 -0.97 0.45
H18 0.98 -0.12 -0.22
H19 -0.95 0.42 -0.15
H20 -0.78 -0.83 0.60
H21 -1.17 -1.25 0.34
H22 0.51 -0.97 -1.40
H23 0.21 1.71 -0.76
H24 -1.37 0.35 0.09
H25 -0.27 -0.25 1.25
H26 1.33 1.00 -0.47
H27 0.86 -0.24 -0.55
H28 -0.58 0.86 -1.40

C[S@](=O)[C@@H]1C(=O)NC(=O)[C@@H]1S(C)(=O)=O:

Energy above the relaxed shape: 0.55 eV

Positions:
C1 2.11 -2.31 -0.96
S2 0.42 -1.61 -0.78
O3 0.06 -1.12 -2.14
C4 0.84 -0.09 0.14
C5 1.12 -0.31 1.62
O6 1.65 -1.26 2.12
N7 0.71 0.84 2.27
C8 0.14 1.79 1.43
O9 -0.07 2.94 1.71
C10 -0.17 1.07 0.12
S11 -1.93 0.59 0.20
C12 -2.46 0.61 -1.48
O13 -2.62 1.62 0.90
O14 -1.95 -0.76 0.69
H15 2.49 -2.37 0.12
H16 2.71 -1.46 -1.43
H17 2.07 -3.13 -1.45
H18 1.76 0.27 -0.32
H19 0.91 1.01 3.24
H20 -0.05 1.75 -0.72
H21 -1.82 -0.06 -2.06
H22 -2.43 1.63 -1.84
H23 -3.49 0.25 -1.45

Forces:
C1 0.99 7.90 4.90
S2 0.06 -0.69 -0.33
O3 -0.09 0.13 -0.04
C4 0.33 -0.16 -0.01
C5 0.01 -0.02 -0.02
O6 0.00 0.02 -0.03
N7 0.01 -0.02 0.04
C8 0.01 0.07 0.03
O9 0.01 -0.08 -0.03
C10 -0.02 0.00 -0.10
S11 -0.06 -0.04 0.01
C12 0.00 0.03 -0.01
O13 0.02 -0.01 0.00
O14 0.00 0.05 0.00
H15 -0.43 -0.45 -1.39
H16 -0.66 -1.37 0.16
H17 -0.22 -5.35 -3.20
H18 0.05 0.03 0.01
H19 -0.01 0.00 -0.01
H20 0.00 -0.02 0.02
H21 0.01 -0.01 -0.01
H22 0.00 -0.02 0.01
H23 0.00 0.00 0.01

CC#C/C=C/N(C)CP(C)C:

Energy above the relaxed shape: 6.48 eV

Positions:
C1 -0.10 5.27 0.61
C2 0.26 3.92 0.61
C3 0.81 2.70 0.68
C4 1.35 1.36 0.54
C5 0.98 0.45 -0.24
N6 1.27 -0.82 -0.42
C7 2.33 -1.24 0.43
C8 0.40 -1.83 -1.13
P9 -0.66 -2.46 0.20
C10 -2.08 -1.41 0.47
C11 -1.66 -3.61 -1.06
H12 -0.14 5.60 -0.31
H13 -1.35 5.28 1.04
H14 0.28 5.98 1.24
H15 2.08 1.23 1.60
H16 0.12 0.82 -0.98
H17 3.06 -0.60 0.47
H18 2.63 -2.11 0.10
H19 1.88 -1.33 1.58
H20 -0.29 -1.22 -1.78
H21 0.99 -2.64 -1.43
H22 -2.83 -1.63 1.07
H23 -1.34 -0.52 1.00
H24 -2.28 -0.75 -0.64
H25 -1.98 -3.05 -2.01
H26 -2.49 -3.96 -0.36
H27 -1.11 -4.56 -1.39

Forces:
C1 -6.01 -1.64 3.54
C2 4.95 -9.62 1.03
C3 -3.37 6.82 -1.44
C4 3.87 5.30 8.54
C5 -6.20 -0.80 -6.38
N6 1.86 -1.61 -0.87
C7 -6.41 -0.72 4.09
C8 -1.56 4.52 2.60
P9 -1.63 -4.35 -1.14
C10 6.40 7.13 -4.82
C11 0.62 -0.88 0.78
H12 -0.30 1.90 -4.46
H13 3.15 0.18 -1.39
H14 1.83 1.33 1.84
H15 -1.81 -0.26 -3.40
H16 1.69 -0.78 1.31
H17 3.82 3.62 0.00
H18 1.69 -4.44 -1.10
H19 1.35 -0.09 -2.55
H20 1.22 -1.00 -0.26
H21 0.68 -0.90 -1.21
H22 -3.17 -1.16 2.26
H23 -2.50 -1.67 -0.78
H24 -0.26 -2.06 3.19
H25 0.10 -0.66 1.60
H26 0.56 0.48 -1.46
H27 -0.55 1.35 0.50